A distorted molecule, calculated positions (pm) and forces (nN, ±0.014). Atoms in the order of the SMILES, hydrogens last

O=C1N[C@H](c2ccc(C(F)(F)F)cc2)[C@@H]1Cl

Energy above the relaxed shape: 341 zJ

atom x y z Fx Fy Fz
O1 57.8 441.7 -126.7 -1.298 13.042 0.746
C2 62.4 329.8 -133.2 5.643 -9.215 0.680
N3 -10.3 231.8 -179.1 -8.163 -2.103 -3.485
C4 73.9 122.8 -146.6 -1.062 -6.118 -3.952
C5 13.5 9.6 -58.4 0.757 6.807 -0.236
C6 67.8 -109.7 -67.1 0.801 -7.312 1.588
C7 24.1 -212.0 25.7 -0.565 -1.944 0.205
C8 -74.5 -187.8 124.3 4.908 8.186 -9.715
C9 -123.7 -282.9 206.6 -5.117 -10.260 5.372
F10 -42.6 -389.7 217.4 0.959 0.631 0.607
F11 -149.1 -237.1 329.9 -0.308 -0.268 -0.585
F12 -243.5 -353.7 164.4 2.180 3.528 0.633
C13 -123.4 -55.0 121.2 -2.839 -4.639 5.618
C14 -79.8 38.4 42.0 0.353 7.282 -5.091
C15 174.1 222.1 -98.5 0.359 1.588 2.275
Cl16 217.7 219.1 70.1 0.163 -0.192 1.079
H17 -101.8 233.2 -231.3 2.332 0.029 1.475
H18 107.7 71.2 -245.8 -0.399 1.019 2.730
H19 140.2 -135.2 -143.8 -0.040 0.016 0.310
H20 56.9 -318.7 21.4 0.274 2.002 -0.491
H21 -197.1 -33.4 194.9 -0.900 0.585 0.609
H22 -124.0 144.5 38.2 1.074 -2.894 0.785
H23 265.4 226.7 -152.2 0.888 0.230 -1.161